Isomers (computed, isolated molecules, 298.15 K, ±0.4 kcal/mol):

C6H8O3

{"isomer": "COC(=O)/C=C/[C@@H]1CO1", "relative_enthalpy_kcal_per_mol": 39.2}
{"isomer": "COC(=O)/C=C/C(C)=O", "relative_enthalpy_kcal_per_mol": 11.0}
{"isomer": "C=CC(=O)OC[C@@H]1CO1", "relative_enthalpy_kcal_per_mol": 41.0}
{"isomer": "C/C=C/C(=O)CC(=O)O", "relative_enthalpy_kcal_per_mol": 0.5}
{"isomer": "CC(=O)/C=C/CC(=O)O", "relative_enthalpy_kcal_per_mol": 0.0}
{"isomer": "C=CC(=O)CCC(=O)O", "relative_enthalpy_kcal_per_mol": 1.1}
{"isomer": "O=C(/C=C\\O)C[C@@H]1CO1", "relative_enthalpy_kcal_per_mol": 36.8}
{"isomer": "C=CC(=O)OCC(C)=O", "relative_enthalpy_kcal_per_mol": 12.4}
{"isomer": "C=CC(=O)COC(C)=O", "relative_enthalpy_kcal_per_mol": 12.4}
{"isomer": "CC(=O)OC=C=CCO", "relative_enthalpy_kcal_per_mol": 42.4}
{"isomer": "CC(=O)/C=C/OC(C)=O", "relative_enthalpy_kcal_per_mol": 6.8}
{"isomer": "C=CC(=O)CC(=O)OC", "relative_enthalpy_kcal_per_mol": 14.6}

C11H13N

{"isomer": "CN(C)C#CCc1ccccc1", "relative_enthalpy_kcal_per_mol": 64.3}
{"isomer": "C#CCc1cccc(CCN)c1", "relative_enthalpy_kcal_per_mol": 51.3}
{"isomer": "C[C@@H](C#N)CCc1ccccc1", "relative_enthalpy_kcal_per_mol": 10.6}
{"isomer": "CC(C)c1ccc(CC#N)cc1", "relative_enthalpy_kcal_per_mol": 11.3}
{"isomer": "C=C(c1ccc(N)cc1)C1CC1", "relative_enthalpy_kcal_per_mol": 38.7}
{"isomer": "CC=C=CCc1ccc(N)cc1", "relative_enthalpy_kcal_per_mol": 44.1}
{"isomer": "CCc1cccc2cc(C)[nH]c12", "relative_enthalpy_kcal_per_mol": 0.0}
{"isomer": "C=CN1C[C@@H]1c1ccc(C)cc1", "relative_enthalpy_kcal_per_mol": 51.1}
{"isomer": "c1cc([C@H]2[C@@H]3CCC[C@@H]32)ccn1", "relative_enthalpy_kcal_per_mol": 28.7}
{"isomer": "C=C(C)c1cccnc1C1CC1", "relative_enthalpy_kcal_per_mol": 40.7}
{"isomer": "C#CCCc1cccc(CN)c1", "relative_enthalpy_kcal_per_mol": 51.3}
{"isomer": "c1cc(C2CC2)nc(C2CC2)c1", "relative_enthalpy_kcal_per_mol": 44.9}

C15H18N8O

{"isomer": "CC/C(=C/c1ccnnn1)c1cnc(C(=O)N[C@@H]2CNCN2)cn1", "relative_enthalpy_kcal_per_mol": 1.3}
{"isomer": "CC/C(=C\\c1ccnnn1)c1cnc(C(=O)N[C@@H]2CNCN2)cn1", "relative_enthalpy_kcal_per_mol": 0.0}